Calculated reaction thermochemistry (isolated molecules, 298.15 K, ±1.5 to 3 kJ/mol):

reaction: ΔH (kJ/mol)
- C=C(C)Cc1ccccc1 + nitric acid, O[N+](=O)[O-] → C=C(C)Cc1cccc([N+](=O)[O-])c1 + water, O: -129.0
- C=C(C)Cc1ccccc1 + hydrogen chloride, Cl → CC(C)(Cl)Cc1ccccc1: -73.3
- C=C(C)Cc1ccccc1 + water, O → CC(C)(O)Cc1ccccc1: -58.4
- C=C(C)Cc1ccccc1 + bromine, BrBr → CC(Br)(CBr)Cc1ccccc1: -125.3
- C=C(C)Cc1ccccc1 + hydrogen bromide, Br → CC(C)(Br)Cc1ccccc1: -79.7
- C=C(C)Cc1ccccc1 + water, O → CC(CO)Cc1ccccc1: -28.3
- C=C(C)Cc1ccccc1 + chlorine, ClCl → C=C(C)Cc1cccc(Cl)c1 + hydrogen chloride, Cl: -124.3
- C=C(C)Cc1ccccc1 + hydrogen bromide, Br → CC(CBr)Cc1ccccc1: -67.9
- C=C(C)F + hydrogen bromide, Br → CC(C)(F)Br: -77.2
- C=C(C)F + chlorine, ClCl → C=C(F)CCl + hydrogen chloride, Cl: -102.2
- C=C(C)F + water, O → CC(F)CO: -32.7
- C=C(C)F + bromine, BrBr → CC(F)(Br)CBr: -110.5
- C=C(C)F + hydrogen bromide, Br → CC(F)CBr: -60.0
- C=C(C)F + methane, C → C=CF + ethane, CC: 36.8
- C=C(C)F + hydrogen, [H][H] → CC(C)F: -123.4
- C=C(C)F + hydrogen chloride, Cl → CC(F)CCl: -50.8
- C=C(C)N + water, O → CC(N)CO: -17.4
- C=C(C)N + methane, C → C=CN + ethane, CC: 29.5
- C=C(C)N + hydrogen chloride, Cl → CC(N)CCl: -38.5
- C=C(C)N + bromine, BrBr → CC(N)(Br)CBr: -117.2
- C=C(C)N + hydrogen chloride, Cl → CC(C)(N)Cl: -72.4
- C=C(C)N + 1,3-butadiene, C=CC=C → CC1(N)CC=CCC1: -146.9
- C=C(C)N + hydrogen bromide, Br → CC(N)CBr: -47.5
- C=C(C)N + hydrogen bromide, Br → CC(C)(N)Br: -79.8